Effects of one substituent, calculated (gas phase, 298.15 K, from a machine-learned potential, ±3 kJ/mol)

**Addition of water to the C≡N bond with O**

substituent	molecule	product	reaction enthalpy (kJ/mol)
4-aminophenyl	N#CC(O)(O)Cc1ccc(N)cc1	NC(=O)C(O)(O)Cc1ccc(N)cc1	-100.9
dimethylphosphino	CP(C)CC(O)(O)C#N	CP(C)CC(O)(O)C(N)=O	-102.8
H	CC(O)(O)C#N	CC(O)(O)C(N)=O	-106.1
hydroxymethyl	N#CC(O)(O)CCO	NC(=O)C(O)(O)CCO	-98.1
acetamido	CC(=O)NCC(O)(O)C#N	CC(=O)NCC(O)(O)C(N)=O	-104.7
4-(trifluoromethyl)phenyl	N#CC(O)(O)Cc1ccc(C(F)(F)F)cc1	NC(=O)C(O)(O)Cc1ccc(C(F)(F)F)cc1	-107.3

**Bond dissociation enthalpy**

substituent	molecule	product	bond dissociation enthalpy (kJ/mol)
aminomethyl	CC(=O)C(CN)NC(=O)c1ccccc1	CC(=O)C(CN)NC(=O)c1[c]cccc1 + [H]	464.3
dimethylamino	CC(=O)C(NC(=O)c1ccccc1)N(C)C	CC(=O)C(NC(=O)c1[c]cccc1)N(C)C + [H]	465.7
isopropyl	CC(=O)C(NC(=O)c1ccccc1)C(C)C	CC(=O)C(NC(=O)c1[c]cccc1)C(C)C + [H]	465.5
trifluoromethyl	CC(=O)C(NC(=O)c1ccccc1)C(F)(F)F	CC(=O)C(NC(=O)c1[c]cccc1)C(F)(F)F + [H]	466.3
nitro	CC(=O)C(NC(=O)c1ccccc1)[N+](=O)[O-]	CC(=O)C(NC(=O)c1[c]cccc1)[N+](=O)[O-] + [H]	466.4
amino	CC(=O)C(N)NC(=O)c1ccccc1	CC(=O)C(N)NC(=O)c1[c]cccc1 + [H]	465.6
hydroxymethyl	CC(=O)C(CO)NC(=O)c1ccccc1	CC(=O)C(CO)NC(=O)c1[c]cccc1 + [H]	465.5
methylsulfonyl	CC(=O)C(NC(=O)c1ccccc1)S(C)(=O)=O	CC(=O)C(NC(=O)c1[c]cccc1)S(C)(=O)=O + [H]	466.7

**Deprotonation enthalpy**

substituent	molecule	product	deprotonation enthalpy (kJ/mol)
aminomethyl	NCCC(=O)OC[N+](=O)[O-]	NCCC(=O)O[CH-][N+](=O)[O-]	1464.6
trifluoromethyl	O=C(CC(F)(F)F)OC[N+](=O)[O-]	O=C(CC(F)(F)F)O[CH-][N+](=O)[O-]	1428.9
acetyl	CC(=O)CC(=O)OC[N+](=O)[O-]	CC(=O)CC(=O)O[CH-][N+](=O)[O-]	1433.6
acetamido	CC(=O)NCC(=O)OC[N+](=O)[O-]	CC(=O)NCC(=O)O[CH-][N+](=O)[O-]	1448.1
carboxy	O=C(O)CC(=O)OC[N+](=O)[O-]	O=C(O)CC(=O)O[CH-][N+](=O)[O-]	1431.7
hydroxy	O=C(CO)OC[N+](=O)[O-]	O=C(CO)O[CH-][N+](=O)[O-]	1442.1
fluoro	O=C(CF)OC[N+](=O)[O-]	O=C(CF)O[CH-][N+](=O)[O-]	1440.3
dimethoxyphosphoryl	COP(=O)(CC(=O)OC[N+](=O)[O-])OC	COP(=O)(CC(=O)O[CH-][N+](=O)[O-])OC	1449.1